**Vibrations (computed, gas phase, harmonic)**

CCOC(F)(F)[C@H]1N(C(N)=O)CCC[C@]1(C(=O)O)C(=O)OC, C12H18F2N2O6

Harmonic vibrations (cm^-1): 36, 46, 53, 59, 62, 81, 94, 106, 109, 121, 149, 161, 167, 172, 211, 215, 236, 252, 263, 288, 300, 315, 338, 364, 372, 394, 417, 432, 480, 516, 523, 533, 555, 567, 586, 636, 650, 666, 674, 734, 750, 779, 793, 804, 823, 835, 855, 884, 914, 920, 956, 986, 1032, 1043, 1045, 1077, 1095, 1099, 1125, 1141, 1154, 1180, 1186, 1191, 1200, 1220, 1233, 1250, 1252, 1285, 1293, 1324, 1332, 1346, 1355, 1378, 1388, 1390, 1394, 1410, 1420, 1433, 1473, 1478, 1492, 1495, 1497, 1503, 1507, 1509, 1523, 1528, 1642, 1760, 1785, 1808, 3032, 3045, 3053, 3070, 3082, 3088, 3097, 3128, 3133, 3147, 3151, 3153, 3156, 3156, 3187, 3540, 3669, 3764
Zero-point energy: 8.688 eV
Entropy at 298.15 K (vibrations below 60 cm^-1 counted as 60): 650.1 J/(mol K)
Rotational constants (GHz): 0.395, 0.264, 0.211

Oc1cc(F)on1, C3H2FNO2

Harmonic vibrations (cm^-1): 214, 344, 399, 441, 508, 606, 658, 707, 763, 769, 949, 1001, 1055, 1179, 1248, 1362, 1563, 1583, 1702, 3312, 3796
Zero-point energy: 1.497 eV
Entropy at 298.15 K (vibrations below 60 cm^-1 counted as 60): 310.8 J/(mol K)
Rotational constants (GHz): 8.191, 2.073, 1.654

C=C(C)BCC(C)=O, C6H11BO

Harmonic vibrations (cm^-1): 28, 50, 99, 117, 142, 178, 204, 372, 383, 401, 439, 542, 566, 600, 698, 809, 817, 901, 953, 990, 994, 1016, 1027, 1044, 1066, 1126, 1140, 1254, 1264, 1352, 1394, 1416, 1426, 1444, 1475, 1488, 1492, 1503, 1645, 1768, 2595, 2988, 3031, 3045, 3095, 3109, 3116, 3118, 3122, 3163, 3218
Zero-point energy: 4.291 eV
Entropy at 298.15 K (vibrations below 60 cm^-1 counted as 60): 414.2 J/(mol K)
Rotational constants (GHz): 4.220, 0.910, 0.827

COC(=O)CC[C@H](C[N+](=O)[O-])C(C)=O, C8H13NO5

Harmonic vibrations (cm^-1): 25, 30, 40, 60, 87, 106, 137, 143, 157, 162, 193, 236, 260, 278, 319, 358, 382, 478, 529, 566, 587, 607, 652, 669, 720, 757, 853, 892, 929, 963, 969, 1004, 1027, 1050, 1076, 1127, 1132, 1186, 1190, 1203, 1219, 1243, 1260, 1277, 1319, 1369, 1384, 1392, 1409, 1415, 1430, 1467, 1470, 1476, 1481, 1486, 1487, 1497, 1509, 1612, 1773, 1792, 3041, 3051, 3060, 3068, 3090, 3095, 3103, 3112, 3116, 3150, 3158, 3165, 3184
Zero-point energy: 5.908 eV
Entropy at 298.15 K (vibrations below 60 cm^-1 counted as 60): 526.5 J/(mol K)
Rotational constants (GHz): 1.206, 0.354, 0.337